Computed reaction thermochemistry (isolated molecules, 298.15 K, machine-learned potential, ±2 kJ/mol):

reaction	type	reaction enthalpy (kJ/mol)
CCCOCOC(C)=O + ClCl (chlorine) ⇌ CC(=O)OCOCC(C)Cl + Cl (hydrogen chloride)	chlorination of a saturated carbon	-129
CCCOCOC(C)=O + C (methane) ⇌ CCC (propane) + COCOC(C)=O	exchange of groups with methane	24
CCCOCOC(C)=O + O (water) ⇌ CC(=O)O (acetic acid) + CCCOCO	hydrolysis of the C(=O)-O bond	3
CCCOCOC(C)=O + ClCl (chlorine) ⇌ CCCOC(Cl)OC(C)=O + Cl (hydrogen chloride)	chlorination of a saturated carbon	-131
CCCOCS + C (methane) ⇌ CCC (propane) + COCS	exchange of groups with methane	23
CCCOCS + ClCl (chlorine) ⇌ CC(Cl)COCS + Cl (hydrogen chloride)	chlorination of a saturated carbon	-130
CCCOCS + ClCl (chlorine) ⇌ CCC(Cl)OCS + Cl (hydrogen chloride)	chlorination of a saturated carbon	-146
CCCOCS(C)(=O)=O + ClCl (chlorine) ⇌ CCCOC(Cl)S(C)(=O)=O + Cl (hydrogen chloride)	chlorination of a saturated carbon	-115
CCCOCS(C)(=O)=O + C (methane) ⇌ CC (ethane) + CCOCS(C)(=O)=O	exchange of groups with methane	11
CCCOCS(C)(=O)=O + C (methane) ⇌ CCC (propane) + COCS(C)(=O)=O	exchange of groups with methane	25
CCCOCS(C)(=O)=O + ClCl (chlorine) ⇌ CCCOCS(=O)(=O)CCl + Cl (hydrogen chloride)	chlorination of a saturated carbon	-97
CCCOCSC + ClCl (chlorine) ⇌ CCCOC(Cl)SC + Cl (hydrogen chloride)	chlorination of a saturated carbon	-127
CCCOCSC + OO (hydrogen peroxide) ⇌ CCCOCS(C)=O + O (water)	oxidation of the sulfur atom with hydrogen peroxide	-207
CCCOCSC + ClCl (chlorine) ⇌ CCC(Cl)OCSC + Cl (hydrogen chloride)	chlorination of a saturated carbon	-146
CCCOCSC + C (methane) ⇌ CC (ethane) + CCOCSC	exchange of groups with methane	12
CCOCBr + N (ammonia) ⇌ CCOCN + Br (hydrogen bromide)	exchange of bromine for amino	7
CCOCBr + ClCl (chlorine) ⇌ CCOC(Cl)Br + Cl (hydrogen chloride)	chlorination of a saturated carbon	-117
CCOCBr + Cl (hydrogen chloride) ⇌ CCOCCl + Br (hydrogen bromide)	exchange of bromine for chlorine	8
CCOCBr + ClCl (chlorine) ⇌ CC(Cl)OCBr + Cl (hydrogen chloride)	chlorination of a saturated carbon	-139
CCOCC(=O)OC + O (water) ⇌ CCOCC(=O)O + CO (methanol)	hydrolysis of the C(=O)-O bond	20
CCOCC(=O)OC + C (methane) ⇌ CCOCC (diethyl ether) + COC=O (methyl formate)	exchange of groups with methane	25
CCOCC(=O)OC + C (methane) ⇌ CCOC + COC(C)=O (methyl acetate)	exchange of groups with methane	8
CCOCC(=O)OC + ClCl (chlorine) ⇌ CCOC(Cl)C(=O)OC + Cl (hydrogen chloride)	chlorination of a saturated carbon	-120
CCOCC(C)=O + CN (methylamine) ⇌ CCOCC(C)=NC + O (water)	imine formation with methylamine	-3
CCOCC(C)=O + CO (methanol) ⇌ CCOCC(C)(O)OC	addition of methanol to the carbonyl group	-43
CCOCC(C)=O + ClCl (chlorine) ⇌ CC(=O)COCCCl + Cl (hydrogen chloride)	chlorination of a saturated carbon	-112
CCOCC(C)=O + ClCl (chlorine) ⇌ CC(=O)COC(C)Cl + Cl (hydrogen chloride)	chlorination of a saturated carbon	-144
CCOCC(N)=O + ClCl (chlorine) ⇌ NC(=O)COCCCl + Cl (hydrogen chloride)	chlorination of a saturated carbon	-116
CCOCC(N)=O + C (methane) ⇌ CC (ethane) + COCC(N)=O	exchange of groups with methane	25
CCOCC(N)=O + C (methane) ⇌ CCOCC (diethyl ether) + NC=O (formamide)	exchange of groups with methane	36
CCOCC(N)=O + O (water) ⇌ CCOCC(=O)O + N (ammonia)	hydrolysis of the C(=O)-N bond	17
CCOCC1CC1 + [H][H] (hydrogen) ⇌ CCCCOCC	opening of the three-membered ring with hydrogen	-153
CCOCC1CC1 + ClCl (chlorine) ⇌ ClCCOCC1CC1 + Cl (hydrogen chloride)	chlorination of a saturated carbon	-116
CCOCC1CC1 + C (methane) ⇌ CC (ethane) + COCC1CC1 (methoxymethylcyclopropane)	exchange of groups with methane	24
CCOCC1CC1 + [H][H] (hydrogen) ⇌ CCOCC(C)C	opening of the three-membered ring with hydrogen	-160
CCOCC=O + OO (hydrogen peroxide) ⇌ CCOCC(=O)O + O (water)	oxidation of the C(=O)-H group with hydrogen peroxide	-368
CCOCC=O + [H][H] (hydrogen) ⇌ CCOCCO	hydrogenation of the C=O bond	-86
CCOCC=O + C (methane) ⇌ C=O (formaldehyde) + CCOCC (diethyl ether)	exchange of groups with methane	33
CCOCC=O + ClCl (chlorine) ⇌ CCOC(Cl)C=O + Cl (hydrogen chloride)	chlorination of a saturated carbon	-133
CCOCCN + ClCl (chlorine) ⇌ CCOCC(N)Cl + Cl (hydrogen chloride)	chlorination of a saturated carbon	-145
CCOCCN + ClCl (chlorine) ⇌ CCOC(Cl)CN + Cl (hydrogen chloride)	chlorination of a saturated carbon	-148
CCOCCN + C (methane) ⇌ CC (ethane) + COCCN	exchange of groups with methane	24
CCOCCN + C (methane) ⇌ CCOCC (diethyl ether) + CN (methylamine)	exchange of groups with methane	21
CCOCCO + C (methane) ⇌ CCO (ethanol) + CCOC	exchange of groups with methane	28
CCOCCO + ClCl (chlorine) ⇌ CCOC(Cl)CO + Cl (hydrogen chloride)	chlorination of a saturated carbon	-144
CCOCCO ⇌ CCOCC=O + [H][H] (hydrogen)	loss of hydrogen from the alcohol	86
CCOCCO ⇌ C=COCC + O (water)	loss of water	24